# Calculated bonds broken and formed (isolated molecules, 298.15 K, bond dissociation enthalpies in kcal/mol, ±0.5 kcal/mol)

FN1CCN(Cl)CC1 + hydrogen ([H][H]) -> FN1CCNCC1 + hydrogen chloride (Cl): ΔH -34.2 kcal/mol
  broken: N-Cl in FN1CCN(Cl)CC1 57.9, H-H in hydrogen ([H][H]) 104.1
  formed: N-H in FN1CCNCC1 93.2, Cl-H in hydrogen chloride (Cl) 103.0